# Bond lengths and angles of O=C(c1ccc[nH]1)c1cc(OC(F)(F)F)cc2ccccc12 (calculated, isolated molecules, atoms numbered as in the SMILES, hydrogens last)

| bond | length (Å) |
| --- | --- |
| O1=C2 | 1.225 |
| C2-C3 | 1.456 |
| C3:C4 | 1.389 |
| C4:C5 | 1.410 |
| C5:C6 | 1.382 |
| C6:N7 | 1.355 |
| C2-C8 | 1.494 |
| C8:C9 | 1.376 |
| C9:C10 | 1.404 |
| C10-O11 | 1.401 |
| O11-C12 | 1.347 |
| C12-F13 | 1.333 |
| C12-F14 | 1.336 |
| C12-F15 | 1.319 |
| C10:C16 | 1.362 |
| C16:C17 | 1.417 |
| C17:C18 | 1.416 |
| C18:C19 | 1.369 |
| C19:C20 | 1.411 |
| C20:C21 | 1.371 |
| C21:C22 | 1.418 |
| N7:C3 | 1.370 |
| C22:C8 | 1.430 |
| C22:C17 | 1.422 |
| C4-H23 | 1.076 |
| C5-H24 | 1.076 |
| C6-H25 | 1.075 |
| N7-H26 | 1.005 |
| C9-H27 | 1.080 |
| C16-H28 | 1.081 |
| C18-H29 | 1.082 |
| C19-H30 | 1.081 |
| C20-H31 | 1.081 |
| C21-H32 | 1.078 |

| angle | value (degrees) |
| --- | --- |
| O1-C2-C3 | 119.9 |
| O1-C2-C8 | 121.8 |
| C3-C2-C8 | 118.2 |
| C2-C3-C4 | 134.5 |
| C2-C3-N7 | 118.1 |
| C4-C3-N7 | 107.4 |
| C3-C4-C5 | 107.3 |
| C4-C5-C6 | 107.2 |
| C5-C6-N7 | 108.1 |
| C6-N7-C3 | 110.0 |
| C2-C8-C9 | 118.3 |
| C2-C8-C22 | 121.3 |
| C9-C8-C22 | 120.3 |
| C8-C9-C10 | 119.8 |